# Heats of reaction, calculated (gas phase, 298.15 K, machine-learned potential, ±0.02 eV)

reaction: ΔH (eV), ΔG (eV)
- CCC(Cl)B(O)O + Br = CCC(Br)B(O)O + Cl: -0.090, -0.090
- CC + CC(Br)B(O)O = CCC(Br)B(O)O + C: -0.134, -0.095
- CCC(N)B(O)O + Br = CCC(Br)B(O)O + N: -0.294, -0.316
- CCC + OB(O)CBr = CCC(Br)B(O)O + C: -0.175, -0.089
- OB(O)C(Br)CCCl + Cl = CCC(Br)B(O)O + ClCl: 1.258, 1.225
- CC(Cl)C(Br)B(O)O + Cl = CCC(Br)B(O)O + ClCl: 1.323, 1.288
- CC=CB(O)O + Br = CCC(Br)B(O)O: -0.662, -0.180
- CC(=N)CCl + CC(N)=O = N=C(CCl)CC(N)=O + C: -0.149, 0.025
- NC(=O)CC(N)CCl = N=C(CCl)CC(N)=O + [H][H]: 1.000, 0.620
- N + N=C(CCl)CC(=O)O = N=C(CCl)CC(N)=O + O: -0.097, -0.105
- N=C(CO)CC(N)=O + Cl = N=C(CCl)CC(N)=O + O: -0.187, -0.214
- N=C(CCl)C(Cl)C(N)=O + Cl = N=C(CCl)CC(N)=O + ClCl: 1.075, 1.063
- CCC(N)=O + N=CCCl = N=C(CCl)CC(N)=O + C: -0.408, -0.264
- N=C(CC(N)=O)C(Cl)Cl + Cl = N=C(CCl)CC(N)=O + ClCl: 1.066, 1.051
- CCNS(=O)(=O)CC + CN = CCNS(=O)(=O)CCN + C: -0.240, -0.137
- NCCS(=O)(=O)NCCCl + Cl = CCNS(=O)(=O)CCN + ClCl: 1.172, 1.141
- CCNS(=O)(=O)C(Cl)CN + Cl = CCNS(=O)(=O)CCN + ClCl: 1.150, 1.124
- COC(C)(O)CC(O)SC = CSC(O)CC(C)=O + CO: 0.429, -0.182
- CSC=CC(C)=O + O = CSC(O)CC(C)=O: -0.404, 0.118
- CSC(O)CC(C)(O)C#N = CSC(O)CC(C)=O + C#N: 0.508, 0.002
- CSC(O)CC(C)(O)O = CSC(O)CC(C)=O + O: 0.276, -0.268
- CSC(=O)CC(C)=O + [H][H] = CSC(O)CC(C)=O: -0.419, -0.018
- CSC(O)CC(C)O = CSC(O)CC(C)=O + [H][H]: 0.623, 0.233
- CC + CSC(O)CC=O = CSC(O)CC(C)=O + C: -0.476, -0.442
- CN=C(C)CC(O)SC + O = CSC(O)CC(C)=O + CN: 0.022, -0.025
- CN(C)N1CCC(S)(Cl)C1 + Cl = CN(C)N1CCC(S)C1 + ClCl: 1.255, 1.215
- CN(C)N1CC(S)C(Cl)C1 + Cl = CN(C)N1CCC(S)C1 + ClCl: 1.271, 1.250
- NCC(CC(Br)CBr)=NO = C=CCC(CN)=NO + BrBr: 1.251, 0.741
- CC(O)CC(CN)=NO = C=CCC(CN)=NO + O: 0.577, 0.061
- C=CCC(CN)NO = C=CCC(CN)=NO + [H][H]: 0.572, 0.183
- C=CCC(C)=NO + CN = C=CCC(CN)=NO + C: -0.164, -0.063
- NCC(CCCO)=NO = C=CCC(CN)=NO + O: 0.443, -0.092
- NCC(CCCCl)=NO = C=CCC(CN)=NO + Cl: 0.666, 0.181
- NCC(CCCBr)=NO = C=CCC(CN)=NO + Br: 0.749, 0.277
- CC(Br)CC(CN)=NO = C=CCC(CN)=NO + Br: 0.850, 0.350
- NCC(=O)CS(=O)(=O)CCl + Cl = CS(=O)(=O)CC(=O)CN + ClCl: 0.972, 0.966
- CS(=O)(=O)CC(O)(C#N)CN = CS(=O)(=O)CC(=O)CN + C#N: 0.569, 0.053
- CN=C(CN)CS(C)(=O)=O + O = CS(=O)(=O)CC(=O)CN + CN: 0.108, 0.043
- COC(O)(CN)CS(C)(=O)=O = CS(=O)(=O)CC(=O)CN + CO: 0.547, -0.046
- CS(=O)(=O)CC(O)CN = CS(=O)(=O)CC(=O)CN + [H][H]: 0.775, 0.391
- CS(=O)(=O)C(Cl)C(=O)CN + Cl = CS(=O)(=O)CC(=O)CN + ClCl: 0.976, 0.975
- CS(=O)(=O)CC(CN)=NO + O = CS(=O)(=O)CC(=O)CN + NO: 0.530, 0.452
- CS(=O)(=O)CC(O)(O)CN = CS(=O)(=O)CC(=O)CN + O: 0.499, -0.045
- CC(N)CCBr + Br = CC(Br)CCBr + N: -0.230, -0.241
- CC(Br)C(Cl)CBr + Cl = CC(Br)CCBr + ClCl: 1.225, 1.191
- BrCCCBr + CC = CC(Br)CCBr + C: -0.248, -0.221
- CC(Cl)CCBr + Br = CC(Br)CCBr + Cl: -0.079, -0.072
- CC(Br)CCN + Br = CC(Br)CCBr + N: -0.241, -0.251
- CC(Cl)(Br)CCBr + Cl = CC(Br)CCBr + ClCl: 1.157, 1.135
- CC(Br)CCCl + Br = CC(Br)CCBr + Cl: -0.095, -0.088
- CC=CCBr + Br = CC(Br)CCBr: -0.779, -0.282
- CC + CS(=O)(=O)C=C=O = CC(=C=O)S(C)(=O)=O + C: -0.188, -0.170
- CS(=O)(=O)C(=C=O)CCl + Cl = CC(=C=O)S(C)(=O)=O + ClCl: 1.186, 1.148
- CC(=C=O)S(=O)(=O)CCl + Cl = CC(=C=O)S(C)(=O)=O + ClCl: 1.014, 0.989
- NC(=O)c1nc(S)c(Cl)s1 + Cl = NC(=O)c1nc(S)cs1 + ClCl: 1.089, 1.039
- NC(=O)c1nc(S)c([N+](=O)[O-])s1 + O = NC(=O)c1nc(S)cs1 + O[N+](=O)[O-]: 1.076, 0.964
- N + O=C(O)c1nc(S)cs1 = NC(=O)c1nc(S)cs1 + O: -0.223, -0.243
- Cc1nc(S)cs1 + NC=O = NC(=O)c1nc(S)cs1 + C: -0.381, -0.257
- COC(=O)NCC(N)=O = COC(=O)NCC#N + O: 0.974, 0.464
- N#CCNC(=O)OCCl + Cl = COC(=O)NCC#N + ClCl: 1.225, 1.191
- COC(=O)NC(Cl)C#N + Cl = COC(=O)NCC#N + ClCl: 1.110, 1.083
- COC(=O)O + N#CCN = COC(=O)NCC#N + O: -0.240, -0.199
- CO + N#CCNC(=O)O = COC(=O)NCC#N + O: -0.201, -0.152
- C#N + CCNC(=O)OC = COC(=O)NCC#N + C: -0.206, -0.182
- CC#N + CNC(=O)OC = COC(=O)NCC#N + C: 0.052, 0.133
- CC(=O)O + SCCBr = O=C(O)C(Br)CS + C: 0.004, 0.125
- O=C(O)C=CS + Br = O=C(O)C(Br)CS: -0.395, 0.034
- CNC(=O)C(Br)CS + O = O=C(O)C(Br)CS + CN: 0.431, 0.390
- NC(CS)C(=O)O + Br = O=C(O)C(Br)CS + N: 0.032, -0.028
- O=C(O)C(Br)C(S)Cl + Cl = O=C(O)C(Br)CS + ClCl: 1.087, 1.046
- O=C(O)C(Cl)(Br)CS + Cl = O=C(O)C(Br)CS + ClCl: 1.008, 0.957
- O=C(O)C(Cl)CS + Br = O=C(O)C(Br)CS + Cl: -0.079, -0.087
- CC(Br)C(=O)O + CS = O=C(O)C(Br)CS + C: -0.143, -0.051